Computed reaction enthalpies from bond strengths (gas phase, 298.15 K, bond dissociation enthalpies in kcal/mol, ±0.5 kcal/mol)

CC(=O)ON1CCOCC1 + ClCl (chlorine) -> Cl (hydrogen chloride) + CC(=O)ON1CCOCC1Cl
Broken: H-C in CC(=O)ON1CCOCC1 95.7, Cl-Cl in ClCl (chlorine) 57.8
Formed: H-Cl in Cl (hydrogen chloride) 103.0, C-Cl in CC(=O)ON1CCOCC1Cl 82.6
ΔH = 153.5 - 185.6 = -32.1 kcal/mol